Electron affinities of radicals (calculated, gas phase, 298.15 K, from a machine-learned potential, ±0.6 kcal/mol)

radical: anion; electron affinity (kcal/mol)
[CH2]C(=O)OCC(OC)(OC)C(=O)OC: [CH2-]C(=O)OCC(OC)(OC)C(=O)OC; 48.1
COC(=O)[CH]C(OC)OC: COC(=O)[CH-]C(OC)OC; 48.2
COC(=O)[CH]C(OC)(OC)C(=O)O: COC(=O)[CH-]C(OC)(OC)C(=O)O; 66.5
COC(=O)CC(OC)(OC)C([O])=O: COC(=O)CC(OC)(OC)C(=O)[O-]; 87.8